Calculated vibrations (gas phase, harmonic)

**CC(C)(C)[C@@H]1C[C@@H](NCc2ccc3snnc3c2)CCN1, C16H24N4S**

Harmonic vibrations (cm^-1): 27, 33, 44, 59, 77, 109, 147, 176, 201, 219, 220, 250, 257, 268, 286, 298, 302, 322, 337, 350, 372, 376, 406, 432, 447, 448, 494, 508, 513, 519, 543, 564, 600, 639, 668, 697, 744, 752, 774, 801, 819, 827, 840, 863, 864, 898, 908, 945, 948, 950, 951, 955, 960, 975, 984, 1030, 1041, 1046, 1070, 1091, 1095, 1119, 1133, 1149, 1168, 1168, 1180, 1207, 1224, 1243, 1253, 1263, 1282, 1289, 1297, 1305, 1330, 1343, 1353, 1365, 1379, 1381, 1385, 1388, 1398, 1403, 1409, 1427, 1432, 1453, 1470, 1478, 1485, 1487, 1488, 1494, 1495, 1500, 1506, 1509, 1511, 1523, 1532, 1587, 1655, 2934, 2935, 2967, 2976, 3019, 3028, 3029, 3032, 3054, 3059, 3076, 3086, 3094, 3099, 3100, 3103, 3108, 3117, 3121, 3188, 3189, 3207, 3533, 3542
Zero-point energy: 1019.2 kJ/mol
Entropy at 298.15 K (vibrations below 60 cm^-1 counted as 60): 593.0 J/(mol K)
Rotational constants (GHz): 0.470, 0.196, 0.163

**CC(C)(C)[C@@H]1C[C@H](NCc2ccc3snnc3c2)CCN1, C16H24N4S**

Harmonic vibrations (cm^-1): 9, 20, 31, 47, 97, 101, 117, 145, 195, 215, 230, 246, 256, 269, 280, 301, 314, 323, 338, 356, 378, 393, 410, 434, 442, 460, 468, 486, 508, 511, 554, 562, 570, 602, 656, 685, 742, 752, 775, 783, 813, 834, 853, 862, 896, 908, 921, 946, 947, 952, 957, 960, 971, 984, 997, 1025, 1039, 1048, 1078, 1095, 1096, 1142, 1147, 1153, 1168, 1178, 1182, 1193, 1224, 1250, 1254, 1258, 1271, 1283, 1292, 1303, 1320, 1329, 1344, 1356, 1368, 1376, 1384, 1395, 1398, 1401, 1409, 1420, 1429, 1452, 1472, 1485, 1488, 1490, 1491, 1495, 1501, 1506, 1510, 1511, 1512, 1524, 1534, 1588, 1656, 2883, 2932, 2985, 3010, 3022, 3027, 3028, 3032, 3036, 3061, 3082, 3092, 3095, 3096, 3100, 3102, 3105, 3116, 3123, 3191, 3192, 3209, 3513, 3547
Zero-point energy: 1018.4 kJ/mol
Entropy at 298.15 K (vibrations below 60 cm^-1 counted as 60): 597.8 J/(mol K)
Rotational constants (GHz): 0.462, 0.143, 0.127

**CO[C@@H]1CCN(C#N)C[C@H]1N(C)C, C9H17N3O**

Harmonic vibrations (cm^-1): 58, 71, 88, 115, 128, 163, 172, 222, 230, 252, 277, 295, 303, 331, 353, 394, 433, 479, 486, 524, 558, 597, 623, 790, 830, 883, 923, 973, 1023, 1030, 1069, 1078, 1111, 1121, 1125, 1134, 1157, 1180, 1183, 1188, 1201, 1211, 1225, 1243, 1292, 1315, 1324, 1338, 1364, 1369, 1382, 1403, 1417, 1427, 1444, 1474, 1481, 1489, 1490, 1499, 1503, 1503, 1512, 1514, 1519, 1529, 2274, 2959, 2966, 2987, 2996, 3000, 3001, 3051, 3057, 3064, 3076, 3080, 3105, 3116, 3117, 3120, 3135, 3141
Zero-point energy: 691.8 kJ/mol
Entropy at 298.15 K (vibrations below 60 cm^-1 counted as 60): 485.1 J/(mol K)
Rotational constants (GHz): 1.224, 0.543, 0.417

**C=CCC#CNC(C)=O, C7H9NO**

Harmonic vibrations (cm^-1): 12, 55, 79, 114, 126, 150, 276, 318, 386, 421, 460, 495, 534, 565, 602, 627, 799, 869, 940, 941, 956, 1019, 1029, 1062, 1078, 1245, 1253, 1319, 1325, 1373, 1413, 1445, 1459, 1470, 1475, 1486, 1696, 1782, 2340, 3032, 3059, 3061, 3130, 3150, 3163, 3182, 3246, 3610
Zero-point energy: 380.6 kJ/mol
Entropy at 298.15 K (vibrations below 60 cm^-1 counted as 60): 423.0 J/(mol K)
Rotational constants (GHz): 4.001, 0.660, 0.642

**O=C/C=C\C(=O)O, C4H4O3**

Harmonic vibrations (cm^-1): 33, 98, 183, 308, 315, 416, 588, 601, 690, 739, 846, 874, 1021, 1034, 1087, 1178, 1232, 1335, 1386, 1452, 1678, 1732, 1803, 3069, 3180, 3206, 3771
Zero-point energy: 202.5 kJ/mol
Entropy at 298.15 K (vibrations below 60 cm^-1 counted as 60): 348.8 J/(mol K)
Rotational constants (GHz): 8.030, 1.433, 1.216

**O=C(O)[C@@H]1CC[C@H]1c1ccco1, C9H10O3**

Harmonic vibrations (cm^-1): 19, 44, 65, 113, 164, 190, 271, 324, 390, 461, 542, 610, 614, 655, 688, 730, 746, 762, 813, 829, 878, 880, 899, 933, 947, 964, 1014, 1026, 1040, 1090, 1094, 1118, 1164, 1184, 1224, 1227, 1248, 1256, 1266, 1273, 1283, 1309, 1364, 1422, 1436, 1489, 1508, 1554, 1648, 1809, 3076, 3079, 3098, 3114, 3136, 3150, 3258, 3269, 3292, 3763
Zero-point energy: 465.4 kJ/mol
Entropy at 298.15 K (vibrations below 60 cm^-1 counted as 60): 430.1 J/(mol K)
Rotational constants (GHz): 1.656, 0.599, 0.532